Calculated proton affinities (isolated molecules, 298.15 K, ±2 kJ/mol):

**CC(CCN)CC(N)=O**

{"ion_formed": "CC(CC[NH3+])CC(N)=O", "atom": "N", "proton_affinity_kj_per_mol": 998.9}

**CC(CCN)CCO**

{"ion_formed": "CC(CC[NH3+])CCO", "atom": "N", "proton_affinity_kj_per_mol": 973.4}

**CC(CCN)CN(C)C**

{"ion_formed": "CC(CCN)C[NH+](C)C", "atom": "N", "proton_affinity_kj_per_mol": 1017.6}

**CC(CCN)C[N+](=O)[O-]**

{"ion_formed": "CC(CC[NH3+])C[N+](=O)[O-]", "atom": "N", "proton_affinity_kj_per_mol": 933.6}